# Conformers (calculated, isolated molecules, atoms numbered as in the SMILES, hydrogens last, machine-learned potential, ±0.004 eV)

## CN(C)CCc1ccc(N)cc1

| conformer | shape | ΔE (eV) |
| --- | --- | --- |
| 1 | C1-N2-C4-C5 -68°; N2-C4-C5-C6 -174°; C4-C5-C6-C7 90°; C8-C9-N10-H25 28° | 0.000 |
| 2 | C1-N2-C4-C5 168°; N2-C4-C5-C6 -175°; C4-C5-C6-C7 -87°; C8-C9-N10-H25 157° | 0.001 |
| 3 | C1-N2-C4-C5 -164°; N2-C4-C5-C6 67°; C4-C5-C6-C7 101°; C8-C9-N10-H25 -155° | 0.028 |
| 4 | C1-N2-C4-C5 67°; N2-C4-C5-C6 57°; C4-C5-C6-C7 -110°; C8-C9-N10-H25 27° | 0.036 |
| 5 | C1-N2-C4-C5 64°; N2-C4-C5-C6 -180°; C4-C5-C6-C7 88°; C8-C9-N10-H25 -27° | 0.044 |

## COC(=O)CCC(=O)OC

| conformer | shape | ΔE (eV) |
| --- | --- | --- |
| 1 | C1-O2-C3-O4 0°; O2-C3-C5-C6 -168°; C3-C5-C6-C7 67°; C5-C6-C7-O8 13°; C6-C7-O9-C10 -179° | 0.000 |
| 2 | C1-O2-C3-O4 0°; O2-C3-C5-C6 180°; C3-C5-C6-C7 179°; C5-C6-C7-O8 -2°; C6-C7-O9-C10 179° | 0.042 |
| 3 | C1-O2-C3-O4 3°; O2-C3-C5-C6 22°; C3-C5-C6-C7 61°; C5-C6-C7-O8 7°; C6-C7-O9-C10 -179° | 0.059 |
| 4 | C1-O2-C3-O4 0°; O2-C3-C5-C6 -180°; C3-C5-C6-C7 -179°; C5-C6-C7-O8 89°; C6-C7-O9-C10 177° | 0.091 |

## COC(=O)CCC(=O)OO

| conformer | shape | ΔE (eV) |
| --- | --- | --- |
| 1 | C1-O2-C3-O4 1°; O2-C3-C5-C6 173°; C3-C5-C6-C7 -64°; C5-C6-C7-O8 -25°; C6-C7-O9-O10 177°; hydrogen bond O10-H···O8 1.85 Å | 0.000 |
| 2 | C1-O2-C3-O4 0°; O2-C3-C5-C6 -179°; C3-C5-C6-C7 -177°; C5-C6-C7-O8 12°; C6-C7-O9-O10 -178°; hydrogen bond O10-H···O8 1.84 Å | 0.042 |
| 3 | C1-O2-C3-O4 1°; O2-C3-C5-C6 -180°; C3-C5-C6-C7 -61°; C5-C6-C7-O8 153°; C6-C7-O9-O10 -179°; hydrogen bond O10-H···O8 1.83 Å | 0.048 |
| 4 | C1-O2-C3-O4 2°; O2-C3-C5-C6 7°; C3-C5-C6-C7 63°; C5-C6-C7-O8 26°; C6-C7-O9-O10 -178°; hydrogen bond O10-H···O8 1.84 Å | 0.054 |

## COC(=O)CCC(F)(F)F

| conformer | shape | ΔE (eV) |
| --- | --- | --- |
| 1 | C1-O2-C3-O4 0°; O2-C3-C5-C6 -180°; C3-C5-C6-C7 -179°; C5-C6-C7-F8 -180° | 0.000 |
| 2 | C1-O2-C3-O4 0°; O2-C3-C5-C6 148°; C3-C5-C6-C7 -81°; C5-C6-C7-F8 -65° | 0.034 |
| 3 | C1-O2-C3-O4 2°; O2-C3-C5-C6 46°; C3-C5-C6-C7 70°; C5-C6-C7-F8 -179° | 0.069 |
| 4 | C1-O2-C3-O4 180°; O2-C3-C5-C6 -180°; C3-C5-C6-C7 180°; C5-C6-C7-F8 60° | 0.315 |